**Enthalpies of isomers of C11H12O3S (calculated, isolated molecules, 298.15 K, ±0.2 kcal/mol)**

| isomer | ΔH relative to the lowest isomer listed (kcal/mol) |
| --- | --- |
| C=C[C@H](CC(=O)O)S/C=C/c1ccco1 | 0.0 |
| C=C[C@H](CC(=O)O)S/C=C\c1ccco1 | 0.6 |